Computed reaction enthalpies from bond strengths (gas phase, 298.15 K, bond dissociation enthalpies in kcal/mol, machine-learned potential, ±0.5 kcal/mol)

C=C(C)CCP(C)C + BrBr → C=C(C)Br + CP(C)CCBr; broken C-C in C=C(C)CCP(C)C 96.7, Br-Br in BrBr 46.0; formed C-Br in C=C(C)Br 79.0, C-Br in CP(C)CCBr 69.6; ΔH 142.7 - 148.6 = -5.9 kcal/mol

C=CCCC=C + C → C=CC + C=CCC; broken C-C in C=CCCC=C 100.4, C-H in C 104.7; formed C-C in C=CC 101.1, C-H in C=CCC 101.6; ΔH 205.1 - 202.7 = 2.4 kcal/mol

C=CCCC=O + N → NC=O + C=CCC; broken C-C in C=CCCC=O 83.9, N-H in N 107.2; formed C-N in NC=O 99.4, C-H in C=CCC 101.6; ΔH 191.1 - 201.0 = -9.9 kcal/mol

C=CCCCC + OO → CO + C=CCCCO; broken C-C in C=CCCCC 89.5, O-O in OO 50.1; formed C-O in CO 91.8, C-O in C=CCCCO 94.7; ΔH 139.6 - 186.5 = -46.9 kcal/mol

C=CCCCC(=O)OC + Cl → C=CCCCl + COC(C)=O; broken C-C in C=CCCCC(=O)OC 86.6, Cl-H in Cl 103.0; formed C-Cl in C=CCCCl 84.9, C-H in COC(C)=O 98.5; ΔH 189.6 - 183.4 = 6.2 kcal/mol

C=CCCCC(C)C + F → CC(C)F + C=CCCC; broken C-C in C=CCCCC(C)C 87.2, F-H in F 136.3; formed C-F in CC(C)F 115.3, C-H in C=CCCC 101.5; ΔH 223.5 - 216.8 = 6.7 kcal/mol

C=CCCCC(F)(F)F + F → C=CCCF + CC(F)(F)F; broken C-C in C=CCCCC(F)(F)F 93.5, F-H in F 136.3; formed C-F in C=CCCF 113.1, C-H in CC(F)(F)F 106.1; ΔH 229.8 - 219.2 = 10.6 kcal/mol

C=CCCCC=C + ClCl → C=CCCCCl + C=CCl; broken C-C in C=CCCCC=C 100.7, Cl-Cl in ClCl 57.8; formed C-Cl in C=CCCCCl 85.6, C-Cl in C=CCl 94.6; ΔH 158.5 - 180.2 = -21.7 kcal/mol

C=CCCCCC=C + CCl → C=CC + C=CCCCCCl; broken C-C in C=CCCCCC=C 100.2, C-Cl in CCl 83.6; formed C-C in C=CC 101.1, C-Cl in C=CCCCCCl 85.2; ΔH 183.8 - 186.3 = -2.5 kcal/mol